## Calculated bond lengths and angles of Nc1ccc(CC(F)=S)cc1 (gas phase, atoms numbered as in the SMILES, hydrogens last)

| bond | length (Å) |
| --- | --- |
| N1-C2 | 1.395 |
| C2:C3 | 1.396 |
| C3:C4 | 1.388 |
| C4:C5 | 1.392 |
| C5-C6 | 1.511 |
| C6-C7 | 1.497 |
| C7-F8 | 1.340 |
| C7=S9 | 1.603 |
| C5:C10 | 1.393 |
| C10:C11 | 1.387 |
| C11:C2 | 1.396 |
| N1-H12 | 1.006 |
| N1-H13 | 1.006 |
| C3-H14 | 1.082 |
| C4-H15 | 1.082 |
| C6-H16 | 1.086 |
| C6-H17 | 1.091 |
| C10-H18 | 1.083 |
| C11-H19 | 1.082 |

| angle | value (degrees) |
| --- | --- |
| N1-C2-C3 | 120.6 |
| N1-C2-C11 | 120.6 |
| C3-C2-C11 | 118.7 |
| C2-C3-C4 | 120.5 |
| C3-C4-C5 | 121.0 |
| C4-C5-C6 | 121.4 |
| C4-C5-C10 | 118.4 |
| C6-C5-C10 | 120.3 |
| C5-C6-C7 | 110.6 |
| C6-C7-F8 | 110.4 |
| C6-C7-S9 | 128.7 |
| F8-C7-S9 | 120.8 |
| C5-C10-C11 | 121.0 |
| C10-C11-C2 | 120.4 |